# Proton affinities, computed (gas phase, 298.15 K, ±0.5 kcal/mol)

## CC(CC(=O)NC(F)(F)F)C1CCCCCC1

ion formed,atom,proton affinity (kcal/mol)
CC(CC(=[OH+])NC(F)(F)F)C1CCCCCC1,O,202.2

## CS(=O)(=O)C(=O)CCC(=O)CC#N

ion formed,atom,proton affinity (kcal/mol)
CS(=O)(=[OH+])C(=O)CCC(=O)CC#N,O,195.9
CS(=O)(=O)C(=O)CCC(=[OH+])CC#N,O,192.7

## Oc1ccsc1

ion formed,atom,proton affinity (kcal/mol)
[OH2+]c1ccsc1,O,175.4

## FC(F)(F)c1nc(C2CC2)cs1

ion formed,atom,proton affinity (kcal/mol)
FC(F)(F)c1[nH+]c(C2CC2)cs1,N,212.4

## COC(=O)c1ccc2cccc(C(C)=O)c2c1

ion formed,atom,proton affinity (kcal/mol)
COC(=[OH+])c1ccc2cccc(C(C)=O)c2c1,O,209.3
COC(=O)c1ccc2cccc(C(C)=[OH+])c2c1,O,208.8
C[OH+]C(=O)c1ccc2cccc(C(C)=O)c2c1,O,188.8

## CCOC(=O)C(O)C(C)(C)C

ion formed,atom,proton affinity (kcal/mol)
CCOC(=[OH+])C(O)C(C)(C)C,O,206.9
CC[OH+]C(=O)C(O)C(C)(C)C,O,189.9

## FC(F)C1CCC2CCCSC21

ion formed,atom,proton affinity (kcal/mol)
FC(F)C1CCC2CCC[SH+]C21,S,206.8

## CC(CC1CC1)OC(=O)Cc1ccco1

ion formed,atom,proton affinity (kcal/mol)
CC(CC1CC1)OC(=[OH+])Cc1ccco1,O,211.0
CC(CC1CC1)[OH+]C(=O)Cc1ccco1,O,194.6

## CC(=O)C(C)Cl

ion formed,atom,proton affinity (kcal/mol)
CC(=[OH+])C(C)Cl,O,194.7

## CN(C)c1nc(C#N)co1

ion formed,atom,proton affinity (kcal/mol)
CN(C)c1[nH+]c(C#N)co1,N,214.7
C[NH+](C)c1nc(C#N)co1,N,198.2
CN(C)c1nc(C#[NH+])co1,N,195.5

## CNCC(=O)Nc1nn(C(C)(C)C)cc1C

ion formed,atom,proton affinity (kcal/mol)
CNCC(=O)Nc1[nH+]n(C(C)(C)C)cc1C,N,238.9
C[NH2+]CC(=O)Nc1nn(C(C)(C)C)cc1C,N,233.9
CNCC(=[OH+])Nc1nn(C(C)(C)C)cc1C,O,228.4